Conformers (calculated, isolated molecules, atoms numbered as in the SMILES, hydrogens last, ±0.4 kJ/mol)

C[Si](C)(C)CCOS(C)(=O)=O:

conformer,shape,relative energy (kJ/mol)
1,C1-Si2-C5-C6 -53°; Si2-C5-C6-O7 -65°; C5-C6-O7-S8 147°; C6-O7-S8-C9 177°,0.0
2,C1-Si2-C5-C6 -175°; Si2-C5-C6-O7 -178°; C5-C6-O7-S8 -176°; C6-O7-S8-C9 -177°,0.0
3,C1-Si2-C5-C6 -175°; Si2-C5-C6-O7 178°; C5-C6-O7-S8 74°; C6-O7-S8-C9 151°,1.4
4,C1-Si2-C5-C6 -65°; Si2-C5-C6-O7 180°; C5-C6-O7-S8 -100°; C6-O7-S8-C9 173°,2.0

Cc1ccc(CCOS(C)(=O)=O)cc1:

conformer,shape,relative energy (kJ/mol)
1,C4-C5-C6-C7 81°; C5-C6-C7-O8 64°; C6-C7-O8-S9 -141°; C7-O8-S9-C10 84°,0.0
2,C4-C5-C6-C7 82°; C5-C6-C7-O8 64°; C6-C7-O8-S9 -140°; C7-O8-S9-C10 84°,0.0
3,C4-C5-C6-C7 83°; C5-C6-C7-O8 57°; C6-C7-O8-S9 84°; C7-O8-S9-C10 171°,4.8
4,C4-C5-C6-C7 -87°; C5-C6-C7-O8 -178°; C6-C7-O8-S9 -95°; C7-O8-S9-C10 -88°,5.2
5,C4-C5-C6-C7 89°; C5-C6-C7-O8 180°; C6-C7-O8-S9 -180°; C7-O8-S9-C10 -180°,5.8

C#CCCCO[N+](=O)[O-]:

conformer,shape,relative energy (kJ/mol)
1,C2-C3-C4-C5 -60°; C3-C4-C5-O6 -64°; C4-C5-O6-N7 178°; C5-O6-N7-O8 1°,0.0
2,C2-C3-C4-C5 62°; C3-C4-C5-O6 60°; C4-C5-O6-N7 79°; C5-O6-N7-O8 4°,0.9
3,C2-C3-C4-C5 -62°; C3-C4-C5-O6 180°; C4-C5-O6-N7 180°; C5-O6-N7-O8 -1°,3.2
4,C2-C3-C4-C5 -176°; C3-C4-C5-O6 -64°; C4-C5-O6-N7 180°; C5-O6-N7-O8 0°,3.3
5,C2-C3-C4-C5 -179°; C3-C4-C5-O6 -59°; C4-C5-O6-N7 -80°; C5-O6-N7-O8 175°,4.5